**Calculated bond strengths (gas phase, 298.15 K, ±0.5 kcal/mol)**

COc1cncn1C

bond,radicals formed,bond dissociation enthalpy (kcal/mol)
C-H,COc1[c]ncn1C + hydrogen atom ([H]),117.7
C-H,COc1cn[c]n1C + hydrogen atom ([H]),116.2
C-O,methoxy radical (C[O]) + Cn1[c]cnc1,106.9
C-H,[CH2]Oc1cncn1C + hydrogen atom ([H]),98.7
C-H,[CH2]n1cncc1OC + hydrogen atom ([H]),94.8
C-N,COC1=CN=C[N]1 + methyl radical ([CH3]),66.8
C-O,methyl radical ([CH3]) + Cn1cncc1[O],48.0

COc1cncnn1

bond,radicals formed,bond dissociation enthalpy (kcal/mol)
C-H,COc1cn[c]nn1 + hydrogen atom ([H]),111.6
C-H,COc1[c]ncnn1 + hydrogen atom ([H]),105.4
C-O,methoxy radical (C[O]) + [c]1cncnn1,105.3
C-H,[CH2]Oc1cncnn1 + hydrogen atom ([H]),99.4
C-O,methyl radical ([CH3]) + [O]c1cncnn1,77.7

COc1cnnc(B(O)OCC(F)F)c1OC(F)(F)F

bond,radicals formed,bond dissociation enthalpy (kcal/mol)
B-O,COc1cnnc([B]OCC(F)F)c1OC(F)(F)F + hydroxyl radical ([OH]),154.5
B-O,COc1cnnc([B]O)c1OC(F)(F)F + [O]CC(F)F,141.5
C-F,COc1cnnc(B(O)OCC(F)F)c1O[C](F)F + fluorine atom ([F]),127.2
O-H,COc1cnnc(B([O])OCC(F)F)c1OC(F)(F)F + hydrogen atom ([H]),122.0
C-F,COc1cnnc(B(O)OC[CH]F)c1OC(F)(F)F + fluorine atom ([F]),120.9
C-B,COc1cnn[c]c1OC(F)(F)F + O[B]OCC(F)F,118.5
C-H,COc1[c]nnc(B(O)OCC(F)F)c1OC(F)(F)F + hydrogen atom ([H]),107.6
C-O,COc1[c]c(B(O)OCC(F)F)nnc1 + [O]C(F)(F)F,106.3
C-H,COc1cnnc(B(O)OC[C](F)F)c1OC(F)(F)F + hydrogen atom ([H]),102.9
C-O,methoxy radical (C[O]) + OB(OCC(F)F)c1nnc[c]c1OC(F)(F)F,100.6
C-H,[CH2]Oc1cnnc(B(O)OCC(F)F)c1OC(F)(F)F + hydrogen atom ([H]),99.4
C-H,COc1cnnc(B(O)O[CH]C(F)F)c1OC(F)(F)F + hydrogen atom ([H]),98.0
C-O,COc1cnnc(B([O])O)c1OC(F)(F)F + [CH2]C(F)F,95.1
C-C,[CH2]OB(O)c1nncc(OC)c1OC(F)(F)F + F[CH]F,93.5
C-O,COc1cnnc(B(O)OCC(F)F)c1[O] + F[C](F)F,82.6
C-O,methyl radical ([CH3]) + [O]c1cnnc(B(O)OCC(F)F)c1OC(F)(F)F,72.7

COc1cnnc(F)n1

bond,radicals formed,bond dissociation enthalpy (kcal/mol)
C-F,COc1cnn[c]n1 + fluorine atom ([F]),128.5
C-H,COc1[c]nnc(F)n1 + hydrogen atom ([H]),110.9
C-O,methoxy radical (C[O]) + Fc1n[c]cnn1,107.1
C-H,[CH2]Oc1cnnc(F)n1 + hydrogen atom ([H]),99.9
C-O,methyl radical ([CH3]) + [O]c1cnnc(F)n1,79.0